Bonds broken and formed, computed (gas phase, 298.15 K, bond dissociation enthalpies in kJ/mol, ±2 kJ/mol)

CN(CF)[N+](=O)[O-] + CCl -> CF + CN(CCl)[N+](=O)[O-]; broken F-C in CN(CF)[N+](=O)[O-] 450.1, C-Cl in CCl 349.7; formed F-C in CF 461.5, C-Cl in CN(CCl)[N+](=O)[O-] 323.3; ΔH 799.8 - 784.8 = 15.0 kJ/mol

N#CCOC(=O)c1cccc(C(N)=O)c1 + N -> NC(=O)c1cccc(N)c1 + N#CCOC=O; broken C-C in N#CCOC(=O)c1cccc(C(N)=O)c1 459.9, N-H in N 448.6; formed C-N in NC(=O)c1cccc(N)c1 438.8, C-H in N#CCOC=O 420.7; ΔH 908.5 - 859.5 = 49.0 kJ/mol